**Calculated reaction enthalpies from bond strengths (isolated molecules, 298.15 K, bond dissociation enthalpies in kcal/mol, from a machine-learned potential, ±0.5 kcal/mol)**

O=Cc1ccc([N+](=O)[O-])nn1 + hydrogen peroxide, OO -> water, O + O=C(O)c1ccc([N+](=O)[O-])nn1
Broken: H-C in O=Cc1ccc([N+](=O)[O-])nn1 94.6, O-O in hydrogen peroxide, OO 50.1
Formed: H-O in water, O 118.6, C-O in O=C(O)c1ccc([N+](=O)[O-])nn1 113.1
ΔH = 144.7 - 231.7 = -87.0 kcal/mol

CCS(=O)(=O)NCC1CC1 + chlorine, ClCl -> CCS(=O)(=O)NCCl + chlorocyclopropane, ClC1CC1
Broken: C-C in CCS(=O)(=O)NCC1CC1 94.8, Cl-Cl in chlorine, ClCl 57.8
Formed: C-Cl in CCS(=O)(=O)NCCl 81.2, C-Cl in chlorocyclopropane, ClC1CC1 91.7
ΔH = 152.6 - 172.9 = -20.3 kcal/mol

O=C(O)c1cnccc1Cl + hydrogen chloride, Cl -> O=C(O)c1cnc(Cl)cc1Cl + hydrogen, [H][H]
Broken: C-H in O=C(O)c1cnccc1Cl 108.1, Cl-H in hydrogen chloride, Cl 103.0
Formed: C-Cl in O=C(O)c1cnc(Cl)cc1Cl 92.7, H-H in hydrogen, [H][H] 104.1
ΔH = 211.1 - 196.8 = 14.3 kcal/mol